Bond strengths (calculated, isolated molecules, 298.15 K, ±0.4 kcal/mol)

c1ncc(C2CO2)s1

bond: radicals formed, bond dissociation enthalpy (kcal/mol)
C-H: c1ncc([C]2CO2)s1 + [H] (hydrogen atom), 95.5
C-H: [CH]1OC1c1cncs1 + [H] (hydrogen atom), 103.9
C-H: [c]1ncc(C2CO2)s1 + [H] (hydrogen atom), 111.3
C-C: [c]1cncs1 + [CH]1CO1, 113.7
C-H: [c]1ncsc1C1CO1 + [H] (hydrogen atom), 114.8

CS(=O)CC=NO

C-S: C[S]=O + [CH2]C=NO, 39.5
C-S: [CH3] (methyl radical) + O=[S]CC=NO, 55.8
N-O: CS(=O)CC=[N] + [OH] (hydroxyl radical), 62.2
O-H: CS(=O)CC=N[O] + [H] (hydrogen atom), 84.3
C-H: CS(=O)[CH]C=NO + [H] (hydrogen atom), 86.8
C-C: [CH2]S(C)=O + [CH]=NO, 96.8
C-H: [CH2]S(=O)CC=NO + [H] (hydrogen atom), 102.0
C-H: CS(=O)C[C]=NO + [H] (hydrogen atom), 104.4